Geometry and vibrations (calculated, isolated molecules, Å, at the energy minimum)

CC(=O)CCSCCCl, C6H11ClOS

Frequencies (harmonic, cm-1): 25, 54, 64, 113, 130, 146, 204, 231, 275, 308, 334, 434, 461, 590, 668, 736, 745, 772, 782, 850, 915, 972, 1002, 1042, 1069, 1072, 1150, 1182, 1216, 1229, 1248, 1304, 1320, 1336, 1380, 1404, 1452, 1465, 1471, 1473, 1486, 1492, 1774, 3022, 3042, 3065, 3072, 3082, 3105, 3111, 3117, 3126, 3167, 3177
Zero-point energy: 427.4 kJ/mol
Entropy at 298.15 K (vibrations below 60 cm^-1 counted as 60): 446.7 J/(mol K)
Rotational constants (GHz): 1.272, 0.799, 0.554

20
CC(=O)CCSCCCl
C 0.201 2.349 -1.213
C 0.760 1.106 -0.576
O 1.184 0.181 -1.234
C 0.789 1.086 0.941
C 0.930 -0.306 1.538
S -0.638 -1.135 1.896
C -1.392 -1.294 0.263
C -0.701 -2.326 -0.599
Cl -1.560 -2.479 -2.163
H -0.877 2.379 -1.044
H 0.622 3.240 -0.747
H 0.401 2.346 -2.279
H -0.089 1.599 1.336
H 1.653 1.699 1.219
H 1.411 -0.253 2.514
H 1.551 -0.925 0.894
H -1.426 -0.331 -0.244
H -2.420 -1.596 0.457
H 0.318 -2.035 -0.833
H -0.717 -3.303 -0.126

CCc1c(O)cnc2c(CC)nc([N+](=O)[O-])cc12, C12H13N3O3

Frequencies (harmonic, cm-1): 25, 49, 52, 56, 83, 125, 142, 161, 205, 219, 230, 265, 280, 319, 335, 347, 351, 356, 395, 464, 469, 542, 551, 573, 600, 613, 629, 693, 728, 747, 776, 794, 805, 834, 835, 861, 907, 926, 934, 984, 999, 1036, 1074, 1089, 1093, 1119, 1148, 1203, 1227, 1242, 1283, 1299, 1305, 1350, 1362, 1366, 1380, 1384, 1406, 1414, 1429, 1443, 1480, 1490, 1504, 1507, 1507, 1514, 1516, 1540, 1605, 1609, 1646, 1668, 3042, 3043, 3066, 3076, 3107, 3117, 3124, 3126, 3127, 3129, 3139, 3247, 3831
Zero-point energy: 638.0 kJ/mol
Entropy at 298.15 K (vibrations below 60 cm^-1 counted as 60): 542.5 J/(mol K)
Rotational constants (GHz): 0.548, 0.349, 0.221

31
CCc1c(O)cnc2c(CC)nc([N+](=O)[O-])cc12
C -1.140 3.197 1.649
C -0.194 2.107 2.155
C -0.477 0.786 1.504
C -1.326 -0.126 2.085
O -1.902 0.177 3.279
C -1.598 -1.359 1.447
N -1.093 -1.719 0.295
C -0.261 -0.837 -0.318
C 0.295 -1.203 -1.584
C 0.010 -2.545 -2.186
C 0.948 -3.608 -1.614
N 1.106 -0.401 -2.241
C 1.395 0.778 -1.683
N 2.312 1.638 -2.478
O 2.579 2.737 -2.004
O 2.733 1.205 -3.531
C 0.943 1.254 -0.489
C 0.070 0.417 0.247
H -1.046 3.329 0.572
H -0.921 4.149 2.130
H -2.173 2.933 1.868
H 0.841 2.393 1.970
H -0.307 1.996 3.232
H -2.448 -0.558 3.567
H -2.268 -2.065 1.932
H 0.154 -2.457 -3.260
H -1.023 -2.822 -1.984
H 1.986 -3.343 -1.806
H 0.807 -3.704 -0.538
H 0.751 -4.576 -2.071
H 1.243 2.229 -0.144

O=[N+]([O-])CC(O)(O)c1ccncc1, C7H8N2O4

Frequencies (harmonic, cm-1): 37, 63, 83, 94, 204, 241, 255, 306, 337, 368, 386, 428, 496, 505, 560, 607, 636, 658, 676, 735, 764, 841, 843, 898, 933, 954, 984, 991, 1008, 1010, 1090, 1100, 1112, 1151, 1230, 1245, 1252, 1278, 1331, 1356, 1366, 1414, 1438, 1448, 1466, 1530, 1612, 1622, 1646, 3112, 3178, 3180, 3194, 3207, 3224, 3705, 3818
Zero-point energy: 413.9 kJ/mol
Entropy at 298.15 K (vibrations below 60 cm^-1 counted as 60): 441.6 J/(mol K)
Rotational constants (GHz): 1.982, 0.456, 0.425

21
O=[N+]([O-])CC(O)(O)c1ccncc1
O -3.400 1.176 0.475
N -3.094 0.154 -0.136
O -3.864 -0.738 -0.426
C -1.672 0.020 -0.571
C -0.712 0.267 0.596
O -1.118 -0.647 1.585
O -0.753 1.578 1.056
C 0.698 -0.014 0.110
C 1.531 1.010 -0.324
C 2.797 0.679 -0.796
N 3.265 -0.569 -0.863
C 2.453 -1.541 -0.442
C 1.171 -1.320 0.048
H -1.512 0.762 -1.349
H -1.566 -0.986 -0.960
H -0.621 -0.442 2.382
H -1.689 1.810 1.145
H 1.208 2.038 -0.282
H 3.469 1.456 -1.136
H 2.846 -2.547 -0.498
H 0.561 -2.145 0.385

C[C@@H](CS(C)(=O)=O)OC(=O)C[N+](=O)[O-], C6H11NO6S

Frequencies (harmonic, cm-1): 21, 33, 63, 67, 82, 102, 118, 170, 200, 219, 241, 244, 288, 306, 344, 385, 449, 463, 465, 484, 532, 576, 610, 704, 719, 775, 786, 847, 908, 940, 969, 971, 984, 988, 1016, 1064, 1122, 1159, 1183, 1223, 1234, 1285, 1303, 1343, 1358, 1366, 1390, 1406, 1416, 1420, 1444, 1456, 1461, 1468, 1498, 1511, 1619, 1815, 3051, 3066, 3069, 3113, 3119, 3129, 3137, 3149, 3167, 3193, 3194
Zero-point energy: 496.5 kJ/mol
Entropy at 298.15 K (vibrations below 60 cm^-1 counted as 60): 520.6 J/(mol K)
Rotational constants (GHz): 0.891, 0.425, 0.352

25
C[C@@H](CS(C)(=O)=O)OC(=O)C[N+](=O)[O-]
C 1.469 -0.460 -2.122
C 0.810 -0.769 -0.796
C 1.748 -0.542 0.367
S 1.119 -1.082 1.953
C 0.231 0.296 2.598
O 2.262 -1.295 2.791
O 0.191 -2.150 1.710
O -0.314 0.129 -0.589
C -1.436 -0.195 -1.229
O -1.600 -1.148 -1.937
C -2.561 0.785 -0.956
N -2.071 2.024 -0.296
O -1.629 2.897 -1.022
O -2.127 2.069 0.924
H 0.767 -0.614 -2.938
H 1.824 0.569 -2.142
H 2.318 -1.126 -2.272
H 0.425 -1.786 -0.771
H 2.647 -1.144 0.235
H 2.045 0.504 0.455
H -0.145 -0.037 3.564
H 0.916 1.128 2.730
H -0.589 0.557 1.937
H -3.013 1.070 -1.900
H -3.285 0.321 -0.294

Cc1ccc([C@@](N)(O)CC=O)cc1, C10H13NO2

Frequencies (harmonic, cm-1): 17, 42, 58, 103, 132, 189, 213, 245, 287, 326, 334, 356, 373, 414, 453, 489, 533, 552, 626, 651, 663, 684, 741, 806, 833, 847, 855, 887, 894, 970, 980, 989, 1009, 1038, 1045, 1065, 1120, 1124, 1144, 1193, 1206, 1240, 1245, 1322, 1338, 1347, 1373, 1417, 1419, 1425, 1436, 1446, 1497, 1501, 1553, 1622, 1662, 1668, 1766, 2954, 3023, 3039, 3098, 3105, 3128, 3170, 3174, 3192, 3214, 3494, 3581, 3712
Zero-point energy: 566.1 kJ/mol
Entropy at 298.15 K (vibrations below 60 cm^-1 counted as 60): 468.6 J/(mol K)
Rotational constants (GHz): 1.447, 0.515, 0.471

26
Cc1ccc([C@@](N)(O)CC=O)cc1
C 2.805 1.483 2.446
C 1.688 0.911 1.621
C 0.601 1.694 1.243
C -0.449 1.161 0.501
C -0.434 -0.175 0.116
C -1.556 -0.784 -0.717
N -2.015 -1.979 -0.055
O -2.647 0.110 -0.876
C -1.033 -1.196 -2.099
C -0.626 -0.057 -2.990
O -0.977 1.093 -2.844
C 0.650 -0.967 0.496
C 1.695 -0.430 1.236
H 3.745 0.973 2.241
H 2.596 1.374 3.511
H 2.940 2.543 2.243
H 0.573 2.738 1.529
H -1.284 1.788 0.228
H -2.848 -2.312 -0.525
H -2.278 -1.751 0.895
H -2.350 0.808 -1.476
H -1.820 -1.745 -2.629
H -0.190 -1.879 -1.996
H 0.022 -0.324 -3.841
H 0.665 -2.014 0.224
H 2.528 -1.061 1.520

OCc1cc2cccc(-c3ccccc3)c2[nH]1, C15H13NO

Frequencies (harmonic, cm-1): 43, 56, 69, 87, 108, 189, 217, 248, 284, 299, 330, 348, 393, 413, 461, 470, 540, 549, 567, 609, 620, 638, 642, 694, 715, 753, 760, 769, 790, 821, 866, 873, 910, 937, 946, 974, 976, 994, 1003, 1008, 1017, 1049, 1060, 1073, 1099, 1126, 1164, 1173, 1197, 1199, 1206, 1236, 1301, 1315, 1325, 1345, 1354, 1365, 1381, 1421, 1448, 1466, 1485, 1510, 1524, 1543, 1607, 1622, 1639, 1652, 1657, 3044, 3096, 3172, 3177, 3180, 3187, 3189, 3197, 3203, 3208, 3247, 3668, 3829
Zero-point energy: 639.6 kJ/mol
Entropy at 298.15 K (vibrations below 60 cm^-1 counted as 60): 489.8 J/(mol K)
Rotational constants (GHz): 0.668, 0.361, 0.246

30
OCc1cc2cccc(-c3ccccc3)c2[nH]1
O 2.429 -3.059 1.592
C 2.034 -2.109 2.575
C 1.644 -0.804 1.977
C 2.059 0.467 2.271
C 1.349 1.356 1.399
C 1.324 2.747 1.239
C 0.481 3.289 0.286
C -0.332 2.471 -0.515
C -0.329 1.087 -0.395
C -1.189 0.227 -1.233
C -0.677 -0.917 -1.854
C -1.492 -1.724 -2.641
C -2.832 -1.399 -2.822
C -3.350 -0.259 -2.216
C -2.536 0.545 -1.427
C 0.524 0.552 0.581
N 0.714 -0.754 0.963
H 3.177 -2.691 1.115
H 2.821 -1.939 3.312
H 1.189 -2.568 3.086
H 2.779 0.732 3.027
H 1.948 3.384 1.851
H 0.449 4.360 0.144
H -0.968 2.925 -1.263
H 0.373 -1.156 -1.747
H -1.077 -2.600 -3.119
H -3.465 -2.027 -3.432
H -4.391 -0.000 -2.350
H -2.946 1.421 -0.941
H 0.291 -1.558 0.538